Reaction enthalpies from bond strengths, computed (isolated molecules, 298.15 K, bond dissociation enthalpies in kJ/mol, machine-learned potential, ±1.9 kJ/mol)

CC(C)CC=CN=[N+]=[N-] + [H][H] -> CCCC=CN=[N+]=[N-] + C: ΔH -44.5 kJ/mol
  broken: C-C in CC(C)CC=CN=[N+]=[N-] 372.1, H-H in [H][H] 435.4
  formed: C-H in CCCC=CN=[N+]=[N-] 414.0, C-H in C 438.0

CC=CC1CC1 + O -> CO + C=CC1CC1: ΔH 71.8 kJ/mol
  broken: C-C in CC=CC1CC1 421.0, O-H in O 496.4
  formed: C-O in CO 384.1, C-H in C=CC1CC1 461.5